Conformers of COC[C@@H]1C[N@]1C1CCC1, computed (isolated molecules, atoms numbered as in the SMILES, hydrogens last, ±0.004 eV)

conformer: shape | ΔE (eV)
1: C1-O2-C3-C4 178°; O2-C3-C4-C5 151°; C5-N6-C7-C8 98° | 0.000
2: C1-O2-C3-C4 176°; O2-C3-C4-C5 1°; C5-N6-C7-C8 96° | 0.026
3: C1-O2-C3-C4 61°; O2-C3-C4-C5 136°; C5-N6-C7-C8 92° | 0.031
4: C1-O2-C3-C4 -177°; O2-C3-C4-C5 -92°; C5-N6-C7-C8 -154° | 0.050